**Geometry and vibrations, computed (isolated molecules, Å, at the energy minimum)**

C/N=C(\CB(O)O)B(O)O, C3H9B2NO4:

19
C/N=C(\CB(O)O)B(O)O
H -0.1439 1.3375 2.1509
C 0.8322 -0.6241 0.4307
H -0.7879 -0.1656 2.8189
H 3.1684 1.7357 -0.1187
O 2.6097 1.1845 0.4347
H 1.0460 -1.6330 0.0664
C -1.0271 0.6980 2.1952
O -2.5228 -0.4750 -1.5503
H -0.8602 -1.3418 -3.1092
O -0.3870 -1.1683 -2.2917
O 1.9206 0.4232 -1.6713
H -1.8369 1.2472 2.6654
B -1.2106 -0.6734 -1.3142
B 1.8265 0.3622 -0.3167
H 1.3077 -0.1761 -2.1126
H -2.8991 -0.0893 -0.7456
H 1.0168 -0.6027 1.5019
C -0.6030 -0.3127 0.0993
N -1.4495 0.2738 0.8670

Harmonic vibrations (cm^-1): 53, 59, 85, 122, 155, 176, 216, 258, 352, 364, 424, 447, 473, 539, 563, 610, 649, 687, 733, 735, 756, 825, 878, 989, 1036, 1041, 1070, 1088, 1109, 1131, 1148, 1209, 1223, 1371, 1412, 1436, 1446, 1459, 1473, 1498, 1518, 1662, 3022, 3039, 3090, 3128, 3139, 3714, 3760, 3844, 3846
Zero-point energy: 389 kJ/mol
Entropy at 298.15 K (vibrations below 60 cm^-1 counted as 60): 435.3 J/(mol K)
Rotational constants (GHz): 1.526, 1.079, 0.686

OB(O)c1cc(C(F)(F)F)nc(C(F)(F)F)n1, C6H3BF6N2O2:

20
OB(O)c1cc(C(F)(F)F)nc(C(F)(F)F)n1
B -1.7655 -1.9267 0.5053
F 3.0317 0.4850 -2.1226
N -0.5199 0.1184 1.1321
C 0.3641 1.0782 0.8800
O -2.4081 -1.9045 1.6913
H -2.6452 -3.5260 -0.1475
F 1.5187 2.9474 1.7436
C 0.5235 2.1113 1.9850
F 1.4645 1.6853 -2.9818
F 1.4878 -0.4449 -3.3026
C 1.7339 0.5157 -2.4094
H -0.1308 -1.4655 -1.8019
C -0.7032 -0.8015 0.1715
N 1.0884 1.2390 -0.2139
F -0.5995 2.8233 2.1085
O -1.9918 -2.8810 -0.4268
H -2.1141 -1.1560 2.2225
C 0.0120 -0.7305 -1.0255
F 0.7539 1.5130 3.1533
C 0.8993 0.3201 -1.1612

Harmonic vibrations (cm^-1): 11, 24, 55, 79, 93, 112, 141, 156, 225, 264, 296, 300, 307, 340, 403, 434, 464, 492, 521, 541, 557, 577, 606, 627, 674, 709, 729, 734, 741, 832, 848, 878, 943, 1011, 1022, 1052, 1136, 1174, 1202, 1204, 1222, 1224, 1252, 1263, 1336, 1433, 1465, 1480, 1491, 1594, 1645, 3234, 3792, 3858
Zero-point energy: 292 kJ/mol
Entropy at 298.15 K (vibrations below 60 cm^-1 counted as 60): 516.4 J/(mol K)
Rotational constants (GHz): 0.459, 0.387, 0.227